Electron affinities of radicals, calculated (gas phase, 298.15 K, ±3 kJ/mol)

{"radical": "CC(=O)Oc1cccc(O[CH]C=O)c1", "anion": "CC(=O)Oc1cccc(O[CH-]C=O)c1", "electron_affinity_kj_per_mol": 196.7}
{"radical": "[CH2]C(=O)Oc1cccc(OCC(C)C)c1", "anion": "[CH2-]C(=O)Oc1cccc(OCC(C)C)c1", "electron_affinity_kj_per_mol": 215.2}
{"radical": "[CH2]C(=O)Oc1cccc(OCC2CC2)c1", "anion": "[CH2-]C(=O)Oc1cccc(OCC2CC2)c1", "electron_affinity_kj_per_mol": 221.2}
{"radical": "[CH2]C(=O)Oc1cccc(OCC=O)c1", "anion": "[CH2-]C(=O)Oc1cccc(OCC=O)c1", "electron_affinity_kj_per_mol": 232.1}
{"radical": "[CH2]C(=O)Oc1cccc(OCC(F)(F)F)c1", "anion": "[CH2-]C(=O)Oc1cccc(OCC(F)(F)F)c1", "electron_affinity_kj_per_mol": 236.4}